Electron affinities of radicals, computed (isolated molecules, 298.15 K, machine-learned potential, ±1.9 kJ/mol)

radical: anion; electron affinity (kJ/mol)
[O]B(O)OCB(O)O: [O-]B(O)OCB(O)O; 375
[O]B(O)COB(O)O: [O-]B(O)COB(O)O; 383